## Computed geometry (isolated molecules, Å, at the energy minimum)

28
C7H12N6O3
O 4.799 0.012 1.529
O -4.678 1.118 -0.871
N 3.441 -1.328 0.550
C -0.139 0.965 -1.811
C 0.963 0.949 -0.750
N 3.562 0.403 1.925
H 0.913 -1.194 -0.502
H -2.758 1.372 -2.195
H 0.887 1.833 -0.114
C 0.629 -0.298 0.060
C -2.546 0.799 -1.298
N -3.458 0.545 -0.433
O 0.865 -1.546 2.130
N -1.456 -1.543 0.462
H 1.959 0.925 -1.187
H -1.209 0.431 0.951
N 4.662 -1.077 0.668
H -0.391 1.974 -2.135
N -1.275 0.325 -1.140
C 1.264 -0.384 1.440
H -2.457 -1.448 0.580
H 1.005 0.518 2.008
H -1.300 -2.182 -0.309
C -0.893 -0.248 0.149
H -5.276 0.887 -0.158
C 2.752 -0.416 1.329
H 0.160 0.388 -2.688
H -0.023 -1.780 1.810

Structure: N[C@H]1[C@H]([C@@H](O)c2nnon2)CCN1/C=N/O

28
C7H12N6O3
O -1.507 2.013 -1.030
H 0.218 -0.531 -2.178
C -1.708 0.774 -0.388
H 1.040 -2.528 1.240
N 0.579 0.363 -1.867
N 1.498 -0.875 0.024
H 1.476 0.484 -2.322
N -4.984 1.168 0.921
C 0.807 0.329 -0.429
O -4.226 1.195 2.096
H -1.167 -1.109 1.916
C -2.917 0.934 0.473
H 3.353 -1.820 0.296
C -0.490 0.337 0.415
H -0.806 1.828 -1.675
H 1.415 1.207 -0.204
N 3.469 -0.166 -0.941
H -0.353 1.050 1.230
N -4.200 1.011 -0.041
C 0.870 -1.453 1.205
N -2.922 1.041 1.765
H 5.205 0.133 -1.571
H -1.952 0.001 -1.127
O 4.827 -0.561 -1.029
H -1.041 -1.755 0.272
C 2.845 -0.987 -0.180
H 1.254 -1.009 2.131
C -0.587 -1.075 0.998

Structure: N[C@H]1[C@@H]([C@H](O)c2nnon2)CCN1/C=N/O

43
C11H19N7O3S3
H 0.704 2.416 0.284
C -0.946 -0.459 0.208
H -3.369 1.340 1.529
H 0.314 2.939 -1.342
O -3.753 3.225 -0.579
H 2.764 -2.780 -1.763
S 1.973 0.011 3.522
H -1.634 2.936 0.260
S 2.446 -1.479 -1.751
N -2.992 0.585 0.971
H -1.808 1.427 -2.384
H -4.554 3.637 -0.910
C 0.538 -0.271 -0.113
N -1.660 -0.957 -0.972
C -1.586 0.845 0.681
N 3.641 1.769 3.095
H -3.520 0.609 0.106
H 1.794 0.975 -1.360
H 1.004 0.098 0.804
C -2.164 1.975 -1.522
C -0.942 -2.002 -1.709
H 3.931 -1.150 0.682
H -0.451 -1.568 -2.584
H -1.659 -2.732 -2.079
N -3.294 2.536 -1.723
C 3.076 -0.168 2.232
C 0.733 0.831 -1.156
H -0.359 -3.096 0.047
O 2.634 -3.529 0.649
N 3.198 -1.237 1.375
H 0.579 -3.518 -1.382
H -1.103 1.098 1.630
H -2.549 -1.319 -0.657
H 0.257 0.554 -2.098
N 3.901 0.846 2.136
O 1.093 -2.247 2.123
N 2.679 1.501 3.885
C -1.333 2.035 -0.275
C 1.176 -1.653 -0.456
C 0.110 -2.691 -0.852
H -1.023 -1.155 1.051
C 0.156 2.137 -0.620
S 1.997 -2.312 1.018

Structure: N[C@H]1[C@H]2NCC[C@](S)(S(=O)(=O)Nc3nnns3)[C@H]2CC[C@H]1/C=N\O

43
C11H19N7O3S3
H 1.754 0.420 -0.624
S -0.403 2.522 0.822
H 0.717 -2.830 0.389
O 4.465 -2.020 -1.234
H -1.247 0.455 -1.182
O 0.987 2.807 0.940
H -0.489 3.060 3.048
H 1.095 -1.933 -3.547
N -0.164 -3.472 -1.702
H -0.999 -1.671 -2.486
H 0.850 1.725 -1.374
H -2.269 0.564 2.587
O -1.206 3.056 -0.230
C 1.111 -1.525 -2.528
C -0.630 0.712 0.860
H 1.980 0.369 -3.073
H 0.233 0.285 -3.263
N 3.402 -1.315 -1.829
H -1.400 -1.710 -0.143
N -4.120 4.123 3.559
H 5.171 -1.370 -1.239
H 1.342 0.466 1.652
C -0.172 -2.016 -1.851
N 0.627 -1.824 0.455
S -2.375 0.387 1.263
H 0.047 -3.915 -2.587
H -1.083 -3.797 -1.427
C -2.362 3.518 2.396
H 0.080 0.446 2.887
C -0.400 -1.390 -0.477
H 1.099 -1.798 2.479
C 0.327 -1.412 1.815
N -2.852 3.644 3.604
N -4.589 4.351 2.397
S -3.464 4.001 1.191
N -1.069 3.085 2.222
H 2.388 -3.064 -1.506
C 0.888 0.645 -1.244
H -0.643 -1.789 2.166
C 0.339 0.109 1.880
C -0.394 0.146 -0.568
C 2.364 -2.046 -1.884
C 1.066 -0.002 -2.615

Structure: N[C@H]1[C@H]2NCC[C@@](S)(S(=O)(=O)Nc3nnns3)[C@H]2CC[C@H]1/C=N/O

28
C9H15BrN2O
C 1.534 -1.095 -0.831
C -1.485 -1.368 1.574
O 2.790 0.868 0.727
H 1.220 -1.672 -1.704
H 0.095 2.444 -2.321
H -0.564 -0.089 2.882
H 0.892 -2.592 0.587
N -0.385 2.123 -1.489
H -1.643 1.777 1.157
H -1.077 -2.152 2.212
C 1.316 0.385 -1.111
C 0.737 -1.530 0.391
H 1.107 -0.991 1.266
H -1.371 2.305 -1.635
H -0.479 0.111 -2.204
C -0.765 -1.287 0.228
C 2.000 1.275 -0.095
N -1.307 -0.049 2.202
H 1.801 0.657 -2.059
H 1.766 2.347 -0.169
H 0.045 1.320 1.297
H 2.595 -1.284 -0.672
C -0.180 0.688 -1.320
H -1.175 -1.976 -0.512
C -1.036 0.165 -0.173
H -2.546 -1.567 1.427
Br -2.921 0.258 -0.811
C -0.965 0.928 1.155

Structure: N[C@H]1[C@@H](C=O)CC[C@H]2CNC[C@]21Br

46
C16H24N4O2
C -3.967 -1.664 1.251
N -1.451 1.117 -0.613
H 0.194 -0.749 0.620
C -2.905 0.617 1.238
O -0.818 -2.011 -2.177
H -3.118 -0.634 2.933
H -4.720 -1.475 0.483
O 3.224 2.854 -1.742
C 1.747 0.089 -1.571
H 0.383 -2.468 0.363
C 2.875 -1.554 -0.049
C 1.970 1.154 -0.483
H 1.098 1.129 0.187
C -2.823 1.947 1.602
C -2.220 -1.149 -0.465
H -3.348 2.325 2.469
C -2.044 2.796 0.824
H 1.645 -2.021 -1.748
H 1.189 2.787 -1.640
N 3.203 0.848 0.247
H -1.943 3.846 1.059
H -1.913 -2.286 1.351
H 1.983 3.265 -0.143
H -4.372 -2.425 1.918
C -2.687 -2.157 0.589
H -4.620 0.073 2.378
C 0.345 -1.502 -0.154
H 3.920 2.326 -1.337
H 3.758 -1.644 -0.684
H 2.288 -0.419 1.687
N -1.367 2.392 -0.248
H 4.034 -0.600 1.497
C 3.106 -0.431 0.951
H 2.769 -2.501 0.484
H 3.371 1.583 0.925
H 0.799 0.318 -2.060
H 3.686 -0.017 -2.170
C 1.647 -1.303 -0.928
C 2.046 2.582 -1.000
H 2.781 0.917 -3.113
C -2.190 0.254 0.088
H -2.839 -3.125 0.113
C -3.693 -0.387 2.035
N 2.775 0.039 -2.610
H -2.922 -1.169 -1.302
C -0.876 -1.563 -1.056

Structure: N[C@H]1[C@H](CC(=O)[C@H]2CCCc3ccnnc32)CCN[C@H]1CO